Calculated bond lengths and angles of NC[C@@H]1O[C@H]1[SiH3] (gas phase, atoms numbered as in the SMILES, hydrogens last)

bond,length (Å)
N1-C2,1.455
C2-C3,1.505
C3-O4,1.423
O4-C5,1.463
C5-Si6,1.864
C5-C3,1.469

angle,value (degrees)
N1-C2-C3,110.8
C2-C3-O4,115.5
C2-C3-C5,122.1
O4-C3-C5,60.8
C3-O4-C5,61.2
O4-C5-Si6,113.6
O4-C5-C3,58.0
Si6-C5-C3,120.8